**Computed conformers (gas phase, atoms numbered as in the SMILES, hydrogens last, ±0.004 eV)**

CC(=O)OCOC(=O)c1cccc(C)c1:

conformer  shape                                                                                      ΔE (eV)
1          C1-C2-O4-C5 -178°; C2-O4-C5-O6 80°; O4-C5-O6-C7 83°; C5-O6-C7-O8 3°; O6-C7-C9-C10 4°       0.000
2          C1-C2-O4-C5 -178°; C2-O4-C5-O6 80°; O4-C5-O6-C7 84°; C5-O6-C7-O8 3°; O6-C7-C9-C10 -176°    0.001
3          C1-C2-O4-C5 179°; C2-O4-C5-O6 -82°; O4-C5-O6-C7 -177°; C5-O6-C7-O8 2°; O6-C7-C9-C10 4°     0.046
4          C1-C2-O4-C5 178°; C2-O4-C5-O6 -178°; O4-C5-O6-C7 81°; C5-O6-C7-O8 2°; O6-C7-C9-C10 2°      0.048
5          C1-C2-O4-C5 179°; C2-O4-C5-O6 -82°; O4-C5-O6-C7 -176°; C5-O6-C7-O8 2°; O6-C7-C9-C10 -177°  0.048

CSc1cccc(/C=C/CS)c1:

conformer  shape                                                                        ΔE (eV)
1          C1-S2-C3-C4 -1°; C6-C7-C8-C9 -14°; C8-C9-C10-S11 116°; C9-C10-S11-H23 -56°   0.000
2          C1-S2-C3-C4 -178°; C6-C7-C8-C9 -5°; C8-C9-C10-S11 117°; C9-C10-S11-H23 -57°  0.003
3          C1-S2-C3-C4 0°; C6-C7-C8-C9 -159°; C8-C9-C10-S11 118°; C9-C10-S11-H23 -57°   0.004
4          C1-S2-C3-C4 3°; C6-C7-C8-C9 -166°; C8-C9-C10-S11 -117°; C9-C10-S11-H23 56°   0.006
5          C1-S2-C3-C4 -119°; C6-C7-C8-C9 14°; C8-C9-C10-S11 117°; C9-C10-S11-H23 -57°  0.043

CSc1cccc(/C=C\CS)c1:

conformer  shape                                                                          ΔE (eV)
1          C1-S2-C3-C4 179°; C6-C7-C8-C9 144°; C8-C9-C10-S11 108°; C9-C10-S11-H23 -43°    0.000
2          C1-S2-C3-C4 178°; C6-C7-C8-C9 -141°; C8-C9-C10-S11 -102°; C9-C10-S11-H23 -52°  0.011
3          C1-S2-C3-C4 1°; C6-C7-C8-C9 39°; C8-C9-C10-S11 -111°; C9-C10-S11-H23 49°       0.034

N[C@@H](O)C(=O)Cc1ccc([N+](=O)[O-])cc1:

conformer  shape                                                                                                                         ΔE (eV)
1          H16-N1-C2-O3 -51°; N1-C2-O3-H19 123°; N1-C2-C4-O5 -127°; C2-C4-C6-C7 57°; C4-C6-C7-C8 78°; hydrogen bond O3-H···O5 1.99 Å     0.000
2          H16-N1-C2-O3 -53°; N1-C2-O3-H19 106°; N1-C2-C4-O5 -111°; C2-C4-C6-C7 -160°; C4-C6-C7-C8 111°; hydrogen bond O3-H···O5 2.03 Å  0.028
3          H16-N1-C2-O3 66°; N1-C2-O3-H19 121°; N1-C2-C4-O5 -125°; C2-C4-C6-C7 167°; C4-C6-C7-C8 -97°; hydrogen bond O3-H···O5 1.99 Å    0.033
4          H16-N1-C2-O3 -139°; N1-C2-O3-H19 20°; N1-C2-C4-O5 17°; C2-C4-C6-C7 -64°; C4-C6-C7-C8 96°; hydrogen bond N1-H···O5 2.14 Å      0.074

C#C[C@@H]1[C@H](O)S[C@H]1C(F)(F)F:

conformer  shape                                ΔE (eV)
1          C3-C4-O5-H15 -43°; S6-C7-C8-F9 56°   0.000
2          C3-C4-O5-H15 -169°; S6-C7-C8-F9 58°  0.158
3          C3-C4-O5-H15 163°; S6-C7-C8-F9 55°   0.190

CN(C)C/C=C/C#N:

conformer  shape                               ΔE (eV)
1          C1-N2-C4-C5 78°; N2-C4-C5-C6 14°    0.000
2          C1-N2-C4-C5 -69°; N2-C4-C5-C6 128°  0.005
3          C1-N2-C4-C5 -62°; N2-C4-C5-C6 118°  0.070
4          C1-N2-C4-C5 67°; N2-C4-C5-C6 117°   0.086
5          C1-N2-C4-C5 -69°; N2-C4-C5-C6 0°    0.168